Isomers (computed, gas phase, 298.15 K)

C13H15N3O4S2 (±4 kJ/mol):

isomer: relative enthalpy (kJ/mol)
C[C@@H](NS(=O)(=O)CS(=O)(=O)c1cccnn1)c1ccccc1: 76
O=C(O)[C@@H]1S[C@@H](/C=C\[C@@H]2CCC[C@H]2[N+](=O)[O-])Cc2snnc21: 188
O=C[C@@]1(NS(=O)(=O)c2csc3cncnc23)CCCOCC1: 0

C7H8F2O3 (±0.9 kJ/mol):

O=C(/C=C\[C@@H](O)[C@H]1CO1)C(F)F: 7
O=C(/C=C/[C@@H](O)[C@H]1CO1)C(F)F: 3
O=C(/C=C\[C@@H](O)[C@@H]1CO1)C(F)F: 4
O=C(/C=C/[C@@H](O)[C@@H]1CO1)C(F)F: 0

C7H8N2 (±1.7 kJ/mol):

C=Cc1cncnc1C: 39
C#C[C@@H]1CC[C@@H](C#N)N1: 207
C#CN(C#N)C1CCC1: 331
C#C[C@@]1(C#N)CCCN1: 219
c1nncc2c1CCC2: 83
c1cnc2c(c1)NCC2: 0

C10H13N (±0.9 kJ/mol):

C=CC[C@@H]1C[C@@H]1/C=C\CC#N: 13
C=CC[C@@H]1C[C@H]1/C=C\CC#N: 6
C=CC[C@@H]1C[C@H]1/C=C/CC#N: 0
C=CC[C@@H]1C[C@@H]1/C=C/CC#N: 5

C10H10N2O4 (±3 kJ/mol):

NC(=O)[C@@H](NC(=O)c1ccccc1)C(=O)O: 0
CC(=O)[C@@H](NC(=O)c1ccccc1)[N+](=O)[O-]: 385

C9H9NO2 (±0.9 kJ/mol):

CC#C/C(O)=C/C(=O)CCC#N: 0
CC#C/C(O)=C\C(=O)CCC#N: 36